# Conformers, computed (isolated molecules, atoms numbered as in the SMILES, hydrogens last, ±0.1 kcal/mol)

## C=C[C@H](OC(=O)CC#N)N(C)C

conformer	shape	energy above the lowest (kcal/mol)
1	C1-C2-C3-O4 -4°; C2-C3-O4-C5 131°; C3-O4-C5-O6 1°; O4-C5-C7-C8 29°; C2-C3-N10-C11 60°	0.00
2	C1-C2-C3-O4 -6°; C2-C3-O4-C5 132°; C3-O4-C5-O6 -8°; O4-C5-C7-C8 -52°; C2-C3-N10-C11 -171°	0.10
3	C1-C2-C3-O4 -8°; C2-C3-O4-C5 132°; C3-O4-C5-O6 -2°; O4-C5-C7-C8 -178°; C2-C3-N10-C11 -170°	0.91
4	C1-C2-C3-O4 145°; C2-C3-O4-C5 87°; C3-O4-C5-O6 -5°; O4-C5-C7-C8 -34°; C2-C3-N10-C11 67°	0.95
5	C1-C2-C3-O4 -112°; C2-C3-O4-C5 93°; C3-O4-C5-O6 -1°; O4-C5-C7-C8 -33°; C2-C3-N10-C11 -173°	1.12

## C=C[C@H](OC(=O)CC#N)SC

conformer	shape	energy above the lowest (kcal/mol)
1	C1-C2-C3-O4 4°; C2-C3-O4-C5 149°; C3-O4-C5-O6 -3°; O4-C5-C7-C8 22°; C2-C3-S10-C11 54°	0.00
2	C1-C2-C3-O4 -112°; C2-C3-O4-C5 90°; C3-O4-C5-O6 -3°; O4-C5-C7-C8 -54°; C2-C3-S10-C11 -178°	1.38
3	C1-C2-C3-O4 6°; C2-C3-O4-C5 135°; C3-O4-C5-O6 0°; O4-C5-C7-C8 -179°; C2-C3-S10-C11 -165°	1.71
4	C1-C2-C3-O4 8°; C2-C3-O4-C5 94°; C3-O4-C5-O6 0°; O4-C5-C7-C8 177°; C2-C3-S10-C11 58°	1.80
5	C1-C2-C3-O4 -112°; C2-C3-O4-C5 90°; C3-O4-C5-O6 2°; O4-C5-C7-C8 -172°; C2-C3-S10-C11 -173°	2.11

## C=C[C@H](OC(=O)CC#N)c1ccncc1

conformer	shape	energy above the lowest (kcal/mol)
1	C1-C2-C3-O4 -1°; C2-C3-O4-C5 154°; C3-O4-C5-O6 -1°; O4-C5-C7-C8 24°; C2-C3-C10-C11 -130°	0.00
2	C1-C2-C3-O4 -115°; C2-C3-O4-C5 89°; C3-O4-C5-O6 1°; O4-C5-C7-C8 -15°; C2-C3-C10-C11 -70°	0.13
3	C1-C2-C3-O4 -122°; C2-C3-O4-C5 162°; C3-O4-C5-O6 -6°; O4-C5-C7-C8 -51°; C2-C3-C10-C11 -94°	0.22
4	C1-C2-C3-O4 1°; C2-C3-O4-C5 155°; C3-O4-C5-O6 -2°; O4-C5-C7-C8 177°; C2-C3-C10-C11 -130°	1.00

## C=C[C@H](OC(=O)CC(=C)C)Oc1ccccc1

conformer	shape	energy above the lowest (kcal/mol)
1	C1-C2-C3-O4 -111°; C2-C3-O4-C5 105°; C3-O4-C5-O6 1°; O4-C5-C7-C8 -177°; C5-C7-C8-C9 -113°	0.00
2	C1-C2-C3-O4 -110°; C2-C3-O4-C5 103°; C3-O4-C5-O6 -7°; O4-C5-C7-C8 -65°; C5-C7-C8-C9 123°	0.35
3	C1-C2-C3-O4 125°; C2-C3-O4-C5 111°; C3-O4-C5-O6 -4°; O4-C5-C7-C8 -161°; C5-C7-C8-C9 -117°	0.57
4	C1-C2-C3-O4 -119°; C2-C3-O4-C5 136°; C3-O4-C5-O6 -9°; O4-C5-C7-C8 -161°; C5-C7-C8-C9 -117°	1.02
5	C1-C2-C3-O4 -131°; C2-C3-O4-C5 161°; C3-O4-C5-O6 -6°; O4-C5-C7-C8 178°; C5-C7-C8-C9 -112°	1.56

## C=C[C@H](OC(=O)CC(=C)C)c1ccc(C#N)cc1

conformer	shape	energy above the lowest (kcal/mol)
1	C1-C2-C3-O4 129°; C2-C3-O4-C5 162°; C3-O4-C5-O6 -8°; O4-C5-C7-C8 -83°; C5-C7-C8-C9 114°	0.00
2	C1-C2-C3-O4 -124°; C2-C3-O4-C5 165°; C3-O4-C5-O6 -7°; O4-C5-C7-C8 -81°; C5-C7-C8-C9 115°	0.12
3	C1-C2-C3-O4 -1°; C2-C3-O4-C5 155°; C3-O4-C5-O6 -3°; O4-C5-C7-C8 179°; C5-C7-C8-C9 -114°	0.69
4	C1-C2-C3-O4 132°; C2-C3-O4-C5 160°; C3-O4-C5-O6 -3°; O4-C5-C7-C8 -133°; C5-C7-C8-C9 -119°	1.12
5	C1-C2-C3-O4 -123°; C2-C3-O4-C5 161°; C3-O4-C5-O6 -4°; O4-C5-C7-C8 -91°; C5-C7-C8-C9 -12°	1.15

## C=C[C@H](OC(=O)CC(=C)C)c1ccco1

conformer	shape	energy above the lowest (kcal/mol)
1	C1-C2-C3-O4 -2°; C2-C3-O4-C5 155°; C3-O4-C5-O6 -6°; O4-C5-C7-C8 -85°; C5-C7-C8-C9 114°	0.00
2	C1-C2-C3-O4 -121°; C2-C3-O4-C5 156°; C3-O4-C5-O6 -2°; O4-C5-C7-C8 -163°; C5-C7-C8-C9 -117°	0.01
3	C1-C2-C3-O4 -2°; C2-C3-O4-C5 154°; C3-O4-C5-O6 -2°; O4-C5-C7-C8 -168°; C5-C7-C8-C9 -116°	0.16
4	C1-C2-C3-O4 -121°; C2-C3-O4-C5 153°; C3-O4-C5-O6 0°; O4-C5-C7-C8 92°; C5-C7-C8-C9 -110°	0.19
5	C1-C2-C3-O4 -111°; C2-C3-O4-C5 91°; C3-O4-C5-O6 1°; O4-C5-C7-C8 -88°; C5-C7-C8-C9 110°	0.41